## Geometry (computed, gas phase, Å, at the energy minimum)

19
C9H9N
C -0.964 -1.315 -2.589
C 1.035 1.208 1.316
C 0.340 0.195 -1.120
C -0.044 -0.361 -2.426
H 2.426 2.470 0.272
C 1.320 1.190 -1.052
H 0.469 0.051 -3.286
N -0.274 -0.279 -0.032
H -1.857 -1.702 1.364
H -1.478 -1.729 -1.735
H -0.336 0.118 3.299
H 1.789 1.546 -1.959
H 1.277 1.578 2.302
H -1.209 -1.689 -3.572
H -2.039 -1.617 3.211
C -0.627 -0.315 2.350
C 0.063 0.215 1.164
C -1.562 -1.267 2.307
C 1.671 1.701 0.187
SMILES: C=Cc1cccc(C=C)n1

35
C10H18N5OP
O 0.606 -0.268 -1.965
H 1.950 2.155 2.439
H -0.774 2.628 -4.110
H 0.987 1.793 3.885
C 1.042 -0.683 2.295
C 2.063 -0.670 4.945
C -2.597 -0.297 -3.592
C -0.107 -0.953 0.220
C -0.015 -1.417 2.814
N -1.640 -1.314 -3.135
H 1.951 0.253 -0.729
N -1.429 -1.227 -1.751
H -3.056 1.781 -3.593
C 1.016 -0.442 0.909
H -1.935 1.309 -2.334
P 2.464 -0.072 3.264
H 2.134 -1.756 4.987
H -2.755 -0.496 -4.654
H -1.273 1.455 -5.326
H -3.539 -0.501 -3.083
N -1.053 -1.890 2.112
C -2.186 1.155 -3.386
N -1.080 -1.638 0.817
H -0.057 -1.659 3.867
C 1.970 1.692 3.425
C -1.023 1.580 -4.271
H 1.075 -0.355 5.280
C -0.268 -0.777 -1.256
H 2.710 2.212 4.033
H 2.879 0.336 0.740
H -1.998 -1.805 -1.152
H 2.809 -0.260 5.626
N 1.985 0.271 0.282
H -0.129 0.997 -4.053
H -0.730 -1.138 -3.551
SMILES: CCCNNC(=O)c1nncc(P(C)C)c1N

42
C15H19N5O3
O 1.725 4.837 -1.788
C 0.909 3.992 -1.124
C 0.024 2.398 -2.800
H -1.884 -2.581 -2.129
H 0.032 3.230 -3.503
C 0.435 -4.064 1.475
H -1.268 -3.192 0.465
H 2.194 -4.677 2.579
H 0.869 1.794 0.400
H 0.308 1.498 -3.348
H 3.122 -1.350 4.088
H -1.412 2.191 0.064
C -0.421 -3.038 1.119
O 3.757 -3.263 4.057
H 1.556 5.716 -1.426
H -3.041 -1.434 -1.999
N -0.720 -0.556 1.549
C 2.991 -2.382 3.732
C 0.538 1.565 -0.609
C 1.829 -2.605 2.842
C -1.195 -0.787 -1.451
O 0.160 4.365 -0.257
C 0.965 -1.552 2.492
H -0.280 -1.273 -1.087
H -2.567 -1.019 0.772
H 0.250 -5.059 1.095
C 1.543 -3.854 2.320
H -1.798 3.170 -1.930
N -0.041 0.347 2.288
C 1.022 2.583 -1.640
H -2.358 0.661 1.334
N -2.216 -1.818 -1.556
C -1.321 2.205 -2.096
N -1.670 0.260 -0.569
H 2.049 2.418 -1.962
C -1.905 -0.157 0.779
C -1.008 1.557 -0.723
C -0.126 -1.776 1.649
N 0.972 -0.226 2.857
H -2.015 1.597 -2.671
H -0.948 -0.311 -2.404
H 0.942 0.588 -0.881
SMILES: NCN(Cn1nnc2c(C=O)cccc21)[C@@H]1CC[C@@H](C(=O)O)C1

31
C12H16N2O
C -0.821 -0.241 1.464
C 1.043 1.069 0.352
H -0.092 -1.500 -3.971
H -0.544 1.875 1.547
H 1.702 0.877 1.199
H -1.782 -3.642 3.075
C 1.276 0.052 -0.763
H 0.986 3.257 0.162
N 0.190 -1.164 -3.066
H 1.330 2.748 -2.520
C -0.407 -0.560 2.759
H -0.426 -2.004 4.343
H -0.258 2.548 -1.798
H 0.985 -1.643 -2.681
C -1.930 -2.391 1.335
N 0.850 0.770 -1.960
H 2.334 -0.219 -0.822
H -1.072 1.271 -0.014
C -0.415 1.060 0.832
C 0.779 2.214 -1.749
H 0.691 -0.856 -0.624
C -0.749 -1.777 3.337
C 0.201 0.224 -3.023
C -1.512 -2.697 2.625
H -1.911 -0.939 -0.246
H -2.526 -3.098 0.775
H 2.465 2.496 -0.428
O -0.367 0.902 -3.864
H 0.181 0.155 3.321
C 1.383 2.385 -0.355
C -1.585 -1.172 0.761
SMILES: NC(=O)N1CC[C@@H](Cc2ccccc2)C1

28
C9H18Si
H -1.018 2.126 2.082
H 0.154 1.729 -2.624
H 1.845 3.120 0.179
H -1.060 -2.197 2.094
H -0.329 3.299 -1.980
C 0.408 -1.034 0.962
H -0.686 -4.103 0.185
H -1.070 3.558 1.052
H 1.963 1.731 1.254
Si -0.087 1.627 -0.160
H -0.075 -2.544 -1.964
C 0.760 -1.158 -0.491
C -0.342 -0.208 -0.065
H -2.262 2.276 0.843
C 1.692 2.041 0.244
H 1.223 -3.189 -0.962
H -1.351 -0.548 -0.281
C -0.482 2.222 -1.887
H 2.388 1.569 -0.451
H 1.681 -0.738 -0.873
H -1.671 -2.703 -0.174
C -1.213 2.476 1.067
H 1.070 -0.522 1.647
H 0.525 -2.943 1.911
H -1.519 2.010 -2.149
C -0.228 -2.337 1.403
C 0.345 -2.539 -0.958
C -0.664 -3.019 0.097
SMILES: C[Si](C)(C)[C@H]1[C@@H]2CCC[C@@H]21

33
C13H20
H -4.744 0.810 -1.641
H -4.302 2.506 -1.493
C 2.281 -1.251 2.259
H -2.062 0.055 -3.124
C -3.987 1.550 -1.906
C -0.108 0.355 -0.357
H 1.649 -1.706 -1.141
H 2.031 -1.837 3.144
H 3.023 1.027 0.897
H -2.868 2.154 0.505
H 0.002 -2.730 2.094
H 3.079 -1.016 -0.378
H -3.974 1.634 -2.991
C -0.531 -0.026 -1.629
H -0.681 -2.003 0.638
H 2.016 1.932 -0.232
C -1.772 0.365 -2.129
H -0.700 1.476 1.384
H 2.964 -1.851 1.657
C 0.247 -2.203 1.173
C 1.994 1.244 0.614
H 2.811 -0.361 2.591
H 2.274 -0.147 -1.676
C -2.221 1.535 -0.103
H 0.374 -0.318 2.153
C 1.247 -0.041 0.226
C -2.639 1.150 -1.377
C 1.005 -0.917 1.489
H 0.106 -0.633 -2.255
H 0.852 -2.876 0.564
C 2.105 -0.777 -0.802
C -0.985 1.147 0.394
H 1.514 1.753 1.450
SMILES: Cc1ccc(C(C)(C)C(C)C)cc1